Geometry (calculated, gas phase, Å, at the energy minimum)

41
C16H18N4O2S
H 2.549 2.862 -1.150
C -3.635 1.307 0.253
S 1.861 -0.797 -1.267
C -2.027 0.066 -1.107
O 2.216 -3.299 2.757
N -1.237 -1.033 -1.375
C 1.947 2.087 0.751
C 2.477 1.886 -0.662
H 2.605 0.177 1.510
H 1.008 2.649 0.707
H 1.927 1.094 -2.587
C 2.369 -4.360 -0.469
C -0.556 -1.810 -0.361
H 0.568 1.238 -1.488
H 2.203 -3.087 3.693
H 2.656 2.716 1.294
C -2.165 1.111 -2.023
N 1.574 -2.202 2.197
C 0.769 -1.196 0.163
C -3.768 2.346 -0.667
H 1.556 1.064 2.587
C -3.012 2.213 -1.816
H -0.069 -0.373 1.915
H 3.488 1.475 -0.623
H -3.057 2.975 -2.580
C 1.486 -2.300 0.919
C 1.980 -3.425 0.187
H -0.332 -2.782 -0.799
C 1.626 0.981 -1.544
H -1.223 -1.970 0.484
N -4.241 1.115 1.488
H -4.418 3.186 -0.485
C -2.814 0.211 0.048
H -0.676 -0.926 -2.207
C 0.490 0.008 1.060
H -1.590 1.061 -2.939
O -2.917 -0.611 1.106
N -3.865 0.048 2.002
H 2.722 -5.184 -1.038
C 1.711 0.802 1.540
H -0.186 0.678 0.527

Structure: C#C/C(=N\O)[C@@]1(CNc2cccc3nnoc23)CCCCCS1

19
C8H5FN2O2S
C 0.280 -1.241 0.299
N 0.652 -1.916 -0.730
O -1.014 2.729 -1.311
F 2.829 2.015 2.521
H -2.351 0.826 -2.217
C -0.811 1.576 -0.982
N 1.685 0.305 1.550
O 1.460 -1.158 -1.566
C 0.227 1.304 0.031
C 0.707 0.152 0.594
S 1.044 2.669 0.713
H 1.708 -1.793 -2.243
H -0.913 -0.222 -2.124
C 1.929 1.562 1.677
C -1.583 0.427 -1.562
H -2.039 -0.171 -0.773
H -1.937 -2.806 2.804
C -0.570 -1.893 1.242
C -1.302 -2.367 2.075

Structure: C#C/C(=N/O)c1nc(F)sc1C(C)=O

19
C8H5FN2O2S
O 1.773 -2.792 -0.640
F -0.458 0.519 -4.335
C 1.272 -1.518 1.304
H -2.323 -0.112 2.736
O -1.835 0.580 2.282
S 0.719 -1.235 -2.779
H -0.218 4.345 0.970
N -1.427 -0.052 1.121
C 1.207 -1.825 -0.165
C -0.309 0.186 -0.933
H 2.076 -2.107 1.733
N -0.704 0.815 -2.093
C -0.389 3.312 0.794
H 0.328 -1.787 1.773
C -0.596 2.141 0.596
C 0.483 -0.925 -1.090
C -0.232 0.158 -3.091
H 1.437 -0.458 1.484
C -0.805 0.755 0.335

Structure: C#C/C(=N\O)c1nc(F)sc1C(C)=O

12
C4H2N4O2
N 2.275 1.286 1.154
H -2.875 -0.209 2.668
N 1.105 0.858 1.238
C -1.468 -0.267 0.893
N -0.984 -0.829 -1.297
O 2.736 1.020 -0.141
N 1.760 0.399 -0.835
H -0.506 -1.236 -3.025
O -0.046 -0.806 -2.299
C -0.555 -0.287 -0.206
C 0.770 0.305 0.011
C -2.213 -0.234 1.838

Structure: C#C/C(=N/O)c1nnon1

12
C4H2N4O2
H -0.925 -3.593 0.195
O -2.017 2.072 1.199
C -0.560 -2.602 0.084
C -0.146 -1.477 -0.044
H 2.935 -0.542 -1.562
C 0.337 -0.145 -0.188
O 2.140 -0.926 -1.182
N -1.020 2.961 0.777
N -1.629 0.815 0.890
N -0.100 2.295 0.253
C -0.470 0.963 0.319
N 1.456 0.179 -0.740

Structure: C#C/C(=N\O)c1nnon1